# Geometry (computed, gas phase, Å, at the energy minimum)

27
C10H12F3NO
C -1.546 0.190 -0.488
H 0.377 -1.262 -1.196
F 3.218 -1.810 -2.532
C 2.357 -1.357 -0.391
C 2.858 0.111 1.427
H -2.871 1.014 1.806
H -3.730 2.678 -0.607
H -1.676 -0.883 -0.334
C -2.719 2.275 -0.590
C 3.267 -0.882 0.538
H -3.462 -0.509 1.114
C 0.659 0.126 0.438
H 3.553 0.493 2.162
C 2.785 -2.383 -1.398
F 3.781 -3.150 -0.947
N -2.783 0.849 -0.317
H -1.161 0.383 -1.491
C 1.054 -0.864 -0.457
C 1.570 0.611 1.382
H 4.270 -1.278 0.573
O -0.578 0.673 0.470
F 1.779 -3.197 -1.742
C -3.411 0.568 0.964
H 1.240 1.378 2.069
H -2.268 2.437 -1.568
H -4.426 0.962 0.955
H -2.137 2.823 0.159
SMILES: CN(C)COc1cccc(C(F)(F)F)c1

21
C7H8N2O3S
C -0.013 0.572 -1.067
C 0.783 1.182 -0.106
C -0.805 -0.509 -0.701
N -0.878 -2.505 -2.481
C 0.787 0.709 1.205
C -0.815 -0.990 0.604
N 2.039 2.601 2.074
H 1.418 2.008 -0.394
H -1.456 -1.819 0.866
O -1.995 -0.352 -2.984
H 2.497 3.047 2.849
H -0.033 0.931 -2.086
O -2.921 -1.884 -1.236
S -1.820 -1.285 -1.918
H 1.539 3.188 1.432
H -0.634 -2.371 -3.451
H -1.288 -3.408 -2.292
O 1.948 0.687 3.275
C 1.631 1.317 2.285
H 0.021 -0.738 2.573
C -0.007 -0.383 1.553
SMILES: NC(=O)c1ccc(S(N)(=O)=O)cc1

11
C3H5Cl2F
H 0.271 1.680 -0.587
Cl 1.941 0.338 1.275
H -0.908 0.493 1.183
C -0.419 0.882 -0.840
H 1.129 -1.333 -0.170
Cl 0.194 0.083 -2.306
C -0.547 -0.073 0.322
H -1.393 1.295 -1.081
C 0.719 -0.815 0.690
F -1.500 -1.034 0.023
H 0.513 -1.517 1.491
SMILES: FC(CCl)CCl

35
C12H19N3O
H -3.221 0.455 -0.855
N -0.096 0.001 0.048
N -0.961 -1.107 2.020
H -0.176 -2.880 2.767
C -3.303 0.325 1.789
C -0.287 -2.377 1.809
O -0.144 -1.569 -1.591
C 3.782 1.224 -2.948
C 2.884 0.458 -3.685
H -0.144 -0.740 3.895
H -3.234 2.073 -0.126
H 4.289 1.982 -1.004
C 2.481 0.830 -0.960
N -2.148 0.676 0.970
H -3.939 1.204 1.875
H -0.682 0.705 3.024
C -0.194 -0.261 2.919
H 0.711 -2.255 1.364
H -1.732 -1.230 0.119
H -3.893 -0.487 1.340
H 4.637 1.673 -3.433
C 1.790 -0.127 -3.061
C 3.583 1.403 -1.584
H 0.275 0.893 0.326
H 2.354 0.954 0.108
C -1.274 -0.469 0.762
H 3.039 0.314 -4.745
H 0.836 -0.101 2.568
H -0.879 -3.005 1.147
H 1.090 -0.740 -3.609
H -1.783 1.488 -0.938
C 0.372 -0.584 -1.087
C -2.619 1.195 -0.309
H -2.991 0.010 2.778
C 1.575 0.068 -1.697
SMILES: CN(C)C(NC(=O)c1ccccc1)N(C)C

22
C7H10O4S
H 0.532 2.875 1.750
O 0.464 1.408 -0.381
C 0.680 -3.183 -1.737
C -0.198 -0.710 -1.321
H -2.535 2.647 1.673
H 1.245 0.618 -2.073
C 0.519 0.417 -1.298
C -0.007 0.045 1.582
O 1.199 -1.268 -3.473
H -1.436 0.982 0.332
O -0.768 -0.774 2.024
H 0.901 -3.983 -2.439
H 1.484 -0.680 2.429
C -1.564 3.054 1.921
O 1.306 0.069 1.846
H -0.083 -3.502 -1.029
C -0.442 2.474 1.505
H 1.582 -2.857 -1.223
H -1.537 3.950 2.523
C -0.434 1.214 0.698
S 0.054 -1.798 -2.697
H -0.962 -0.996 -0.612
SMILES: C=C[C@@H](O/C=C/[S@](C)=O)C(=O)O

22
C7H10O4S
S -0.295 0.144 2.582
H -0.361 -0.243 -2.388
O 0.792 0.858 1.845
H -1.563 2.085 2.961
C 0.524 1.550 -1.643
H -1.935 1.365 1.364
C 0.166 0.070 -1.488
H 2.771 -2.166 -1.991
H -0.967 -2.062 -0.356
O 0.602 2.056 -2.729
C -0.836 -1.184 0.269
H 0.686 1.641 0.285
O -0.714 0.007 -0.350
C 1.849 -1.628 -2.154
H -2.603 0.635 2.863
C 1.410 -0.733 -1.273
C -1.763 1.164 2.418
H 1.956 -0.522 -0.360
H -0.983 -2.170 2.129
C -0.823 -1.241 1.603
O 0.782 2.204 -0.519
H 1.306 -1.830 -3.068
SMILES: C=C[C@@H](O/C=C\[S@](C)=O)C(=O)O